# Calculated reaction thermochemistry (gas phase, 298.15 K, ±0.7 kcal/mol)

reaction: type, reaction enthalpy (kcal/mol), Gibbs energy of reaction (kcal/mol)
- C#CCC(O)C(=O)CP(C)C + ClCl → C#CC(Cl)C(O)C(=O)CP(C)C + Cl: chlorination of a saturated carbon, -25.4, -25.0
- C#CCC(O)C(=O)CP(C)C + [H][H] → C#CCC(O)C(O)CP(C)C: hydrogenation of the C=O bond, -14.5, -6.4
- C#CCC(O)C(=O)CP(C)C + C → C#CCCO + CC(=O)CP(C)C: exchange of groups with methane, 5.9, 2.2
- C#CCC(O)C(=O)CP(C)C + [H][H] → C=CCC(O)C(=O)CP(C)C: hydrogenation of the C#C bond to C=C, -40.1, -31.4